Geometry and vibrations of C=C[C@H](C=O)S/C=C/c1ccc(C(F)(F)F)cc1, C13H11F3OS, computed (isolated molecules, Å, at the energy minimum)

Vibrational wavenumbers, cm⁻¹: 9, 18, 30, 38, 53, 83, 94, 116, 140, 170, 207, 217, 228, 257, 281, 318, 362, 394, 408, 410, 419, 462, 513, 585, 591, 602, 643, 646, 710, 744, 760, 769, 818, 838, 849, 869, 876, 900, 946, 962, 968, 983, 991, 1010, 1034, 1047, 1092, 1131, 1173, 1176, 1204, 1207, 1208, 1233, 1278, 1298, 1324, 1328, 1340, 1353, 1359, 1409, 1443, 1467, 1557, 1617, 1654, 1665, 1690, 1766, 2961, 3077, 3147, 3155, 3168, 3183, 3186, 3193, 3211, 3213, 3243
Zero-point energy: 551 kJ/mol
Entropy at 298.15 K (vibrations below 60 cm^-1 counted as 60): 575.3 J/(mol K)
Rotational constants (GHz): 0.928, 0.124, 0.120

29
C=C[C@H](C=O)S/C=C/c1ccc(C(F)(F)F)cc1
C 0.009 -3.683 3.467
C 0.575 -2.858 2.588
C 1.540 -3.317 1.552
C 2.847 -2.560 1.528
O 2.990 -1.456 1.995
S 0.900 -3.158 -0.161
C 0.621 -1.434 -0.227
C -0.356 -0.908 -0.977
C -0.592 0.524 -1.177
C -1.711 0.922 -1.914
C -1.994 2.264 -2.121
C -1.155 3.233 -1.586
C -1.429 4.683 -1.846
F -0.838 5.104 -2.976
F -0.975 5.464 -0.860
F -2.737 4.928 -1.981
C -0.033 2.858 -0.852
C 0.247 1.516 -0.653
H -0.689 -3.318 4.205
H 0.228 -4.742 3.468
H 0.352 -1.799 2.602
H 1.746 -4.385 1.643
H 3.663 -3.064 0.983
H 1.321 -0.817 0.324
H -1.044 -1.577 -1.484
H -2.368 0.167 -2.326
H -2.865 2.557 -2.689
H 0.618 3.613 -0.438
H 1.127 1.244 -0.088